A distorted molecule: computed positions (nm) and forces (kJ/mol/nm, ±9); atoms in the order of the SMILES, hydrogens last

O=C(O)C(=O)CC(=O)c1ccccc1

Energy above the relaxed shape: 43.4 kJ/mol

22
positions, forces
O 0.2708 0.0109 -0.1945 2273 -256 2584
C 0.3422 -0.0053 -0.0931 -2664 62 -2488
O 0.4691 0.0281 -0.0809 -514 286 -1022
C 0.2813 -0.0763 0.0302 -644 404 -1284
O 0.3518 -0.1052 0.1213 1025 -327 1160
C 0.1344 -0.1044 0.0234 -1028 -428 1330
C 0.0585 0.0280 0.0369 1021 845 1071
O 0.1197 0.1290 0.0716 -318 -878 -485
C -0.0874 0.0306 0.0211 -723 -620 -503
C -0.1609 -0.0879 -0.0054 -1045 1649 -9
C -0.2996 -0.0795 -0.0212 788 457 235
C -0.3653 0.0448 -0.0085 -1389 -2899 -617
C -0.2957 0.1552 0.0179 1768 2935 456
C -0.1546 0.1522 0.0303 60 610 613
H 0.4937 -0.0004 0.0061 510 -300 1113
H 0.1042 -0.1485 -0.0693 129 -321 -653
H 0.1011 -0.1763 0.1067 649 1120 -1019
H -0.1150 -0.1818 -0.0165 611 -891 -39
H -0.3536 -0.1695 -0.0427 -305 -185 -60
H -0.4738 0.0442 -0.0211 370 247 90
H -0.3458 0.2526 0.0272 217 -515 -21
H -0.0944 0.2434 0.0565 -792 -998 -454

Bond to hydrogen, length, relaxed length, force on H away from its neighbour:
O3–H15 0.0948 0.0971 1244
C6–H16 0.1070 0.1090 662
C6–H17 0.1150 0.1091 -1627
C10–H18 0.1051 0.1081 1067
C11–H19 0.1071 0.1081 321
C12–H20 0.1092 0.1081 -379
C13–H21 0.1099 0.1081 -557
C14–H22 0.1124 0.1079 -1340